Calculated reaction energies (isolated molecules, 298.15 K, ±0.03 eV)

reaction: type; ΔH (eV)
- CSCC(=O)OC(=O)CP(C)C + C → CCSC + CP(C)CC(=O)OC=O: exchange of groups with methane; 0.333
- CSCC(=O)OC(=O)CP(C)C + ClCl → CSC(Cl)C(=O)OC(=O)CP(C)C + Cl: chlorination of a saturated carbon; -1.025
- CSCC(=O)OC(=O)CP(C)C + ClCl → CP(C)CC(=O)OC(=O)CSCCl + Cl: chlorination of a saturated carbon; -1.065
- CSCC(=O)OC(=O)CP(C)C + O → CP(C)CC(=O)O + CSCC(=O)O: hydrolysis of the C(=O)-O bond; -0.362
- CN(C)c1nc(S)cc(C(F)(F)F)n1 + O[N+](=O)[O-] → CN(C)c1nc(S)c([N+](=O)[O-])c(C(F)(F)F)n1 + O: nitration of the aromatic ring with nitric acid; -0.831
- CN(C)c1nc(S)cc(C(F)(F)F)n1 + ClCl → CN(CCl)c1nc(S)cc(C(F)(F)F)n1 + Cl: chlorination of a saturated carbon; -1.357
- CN(C)c1nc(S)cc(C(F)(F)F)n1 + ClCl → CN(C)c1nc(S)c(Cl)c(C(F)(F)F)n1 + Cl: chlorination of the aromatic ring; -1.025
- CN(C)c1nc(S)cc(C(F)(F)F)n1 + C → Cc1cc(S)nc(N(C)C)n1 + FC(F)F: exchange of groups with methane; 0.051
- CSC1CCCC(CCC2CS2)O1 + OO → CS(=O)C1CCCC(CCC2CS2)O1 + O: oxidation of the sulfur atom with hydrogen peroxide; -2.124
- CSC1CCCC(CCC2CS2)O1 + C → CC1CS1 + CCC1CCCC(SC)O1: exchange of groups with methane; 0.147
- CSC1CCCC(CCC2CS2)O1 + C → CCC1CS1 + CSC1CCCC(C)O1: exchange of groups with methane; 0.131
- CSC1CCCC(CCC2CS2)O1 + ClCl → CSC1CC(Cl)CC(CCC2CS2)O1 + Cl: chlorination of a saturated carbon; -1.365
- CS(=O)(=O)CC#CCS + C → C#CCS + CCS(C)(=O)=O: exchange of groups with methane; 0.209
- CS(=O)(=O)CC#CCS + ClCl → CS(=O)(=O)C(Cl)C#CCS + Cl: chlorination of a saturated carbon; -0.985
- CS(=O)(=O)CC#CCS + ClCl → O=S(=O)(CCl)CC#CCS + Cl: chlorination of a saturated carbon; -1.009
- CS(=O)(=O)CC#CCS + [H][H] → CS(=O)(=O)CC=CCS: hydrogenation of the C#C bond to C=C; -1.868